Relaxed molecules: computed positions (nm); atoms in the order of the SMILES, hydrogens last

CC(=O)O[C@H](O)[C@@H](O)Cc1ccc(N)cc1

atom x y z
C1 0.3807 0.0943 -0.0429
C2 0.2522 0.1523 0.0071
O3 0.2058 0.2587 -0.0261
O4 0.1926 0.0708 0.0960
C5 0.0643 0.1169 0.1413
O6 0.0762 0.2319 0.2186
C7 0.0075 0.0080 0.2299
O8 -0.1188 0.0504 0.2777
C9 -0.0106 -0.1249 0.1576
C10 -0.0824 -0.1148 0.0257
C11 -0.2193 -0.0879 0.0191
C12 -0.2842 -0.0757 -0.1030
C13 -0.2140 -0.0906 -0.2228
N14 -0.2782 -0.0723 -0.3457
C15 -0.0774 -0.1177 -0.2171
C16 -0.0134 -0.1295 -0.0943
H17 0.4470 0.0745 0.0410
H18 0.4272 0.1635 -0.1122
H19 0.3608 -0.0006 -0.0924
H20 0.0020 0.1341 0.0536
H21 0.0947 0.3042 0.1577
H22 0.0772 -0.0058 0.3133
H23 -0.1072 0.1395 0.3119
H24 0.0880 -0.1686 0.1419
H25 -0.0648 -0.1903 0.2259
H26 -0.2752 -0.0753 0.1107
H27 -0.3903 -0.0543 -0.1056
H28 -0.3772 -0.0902 -0.3433
H29 -0.2345 -0.1204 -0.4225
H30 -0.0212 -0.1294 -0.3089
H31 0.0928 -0.1509 -0.0920

COC(=O)COCBr

atom x y z
C1 -0.1839 0.2051 0.0500
O2 -0.0746 0.1240 0.0954
C3 -0.0510 0.0155 0.0209
O4 -0.1143 -0.0156 -0.0763
C5 0.0675 -0.0600 0.0775
O6 0.0874 -0.1844 0.0154
C7 0.1385 -0.1781 -0.1120
Br8 0.3281 -0.1206 -0.1140
H9 -0.1657 0.2391 -0.0516
H10 -0.1882 0.2889 0.1185
H11 -0.2764 0.1482 0.0528
H12 0.0496 -0.0796 0.1829
H13 0.1566 0.0029 0.0693
H14 0.0873 -0.1072 -0.1761
H15 0.1391 -0.2782 -0.1529